**Conformers of CS(=O)(=O)[C@@H]1CC[C@@H]1C(N)=O (computed, isolated molecules, atoms numbered as in the SMILES, hydrogens last, machine-learned potential, ±0.4 kJ/mol)**

conformer,shape,energy above the lowest (kJ/mol)
1,C1-S2-C5-C6 -173°; C7-C8-C9-N10 20°; C8-C9-N10-H21 -23°,0.0
2,C1-S2-C5-C6 -77°; C7-C8-C9-N10 -179°; C8-C9-N10-H21 24°; hydrogen bond N10-H···O3 2.21 Å,4.7
3,C1-S2-C5-C6 58°; C7-C8-C9-N10 -164°; C8-C9-N10-H21 176°; hydrogen bond N10-H···O3 2.09 Å,6.6
4,C1-S2-C5-C6 -66°; C7-C8-C9-N10 -152°; C8-C9-N10-H21 29°; hydrogen bond N10-H···O3 2.02 Å,8.0
5,C1-S2-C5-C6 171°; C7-C8-C9-N10 -8°; C8-C9-N10-H21 -167°,10.6